# Calculated reaction thermochemistry (gas phase, 298.15 K, ±0.8 kcal/mol)

reaction: heat of reaction (kcal/mol), ΔG (kcal/mol)
CNC1COC1S(=O)(=O)Nc1cc(O)ccc1CO + ClCl → CNC1COC1S(=O)(=O)Nc1cc(O)cc(Cl)c1CO + Cl: -26.1, -24.9
CNC1COC1S(=O)(=O)Nc1cc(O)ccc1CO + O[N+](=O)[O-] → CNC1COC1S(=O)(=O)Nc1cc(O)cc([N+](=O)[O-])c1CO + O: -23.7, -22.7
CNC1COC1S(=O)(=O)Nc1cc(O)ccc1CO + C → CNC1COC1S(=O)(=O)Nc1cc(O)ccc1C + CO: 9.1, 6.1
CNC1COC1S(=O)(=O)Nc1cc(O)ccc1CO + ClCl → O=S(=O)(Nc1cc(O)ccc1CO)C1OCC1NCCl + Cl: -30.6, -29.5
Oc1cnccc1S + ClCl → Oc1cncc(Cl)c1S + Cl: -28.2, -27.5
Oc1cnccc1S + ClCl → Oc1c(S)ccnc1Cl + Cl: -32.7, -32.0
Oc1cnccc1S + O[N+](=O)[O-] → O=[N+]([O-])c1nccc(S)c1O + O: -32.6, -30.6
Oc1cnccc1S + O[N+](=O)[O-] → O=[N+]([O-])c1cc(S)c(O)cn1 + O: -28.5, -27.1